Computed electron affinities of radicals (isolated molecules, 298.15 K, from a machine-learned potential, ±0.02 eV)

radical: anion, electron affinity (eV)
CC(=O)OC1CCN([S])C1: CC(=O)OC1CCN([S-])C1, 1.434
[CH2]C(=O)OC1CCN(S)C1: [CH2-]C(=O)OC1CCN(S)C1, 1.992
C#CCC=CC(=O)[CH]C(=O)O: C#CCC=CC(=O)[CH-]C(=O)O, 3.357
[C]#CCC=CC(=O)CC(=O)O: [C-]#CCC=CC(=O)CC(=O)O, 3.595
C#CCC=CC(=O)CC([O])=O: C#CCC=CC(=O)CC(=O)[O-], 3.880